**Tautomers, computed (gas phase, 298.15 K, from a machine-learned potential, ±2 kJ/mol)**

| tautomer A | tautomer B | ΔH (A to B) (kJ/mol) | ΔG (A to B) (kJ/mol) | B at equilibrium (%) |
| --- | --- | --- | --- | --- |
| CC(C)=C1NC=C(C(F)(F)F)N1 | CC(C)c1nc(C(F)(F)F)c[nH]1 | -119 | -112 | >99 |
| CC(C)c1ncc(C(F)(F)F)[nH]1 | CC(C)c1nc(C(F)(F)F)c[nH]1 | -11 | -11 | 99 |